## Geometry, computed (gas phase, Å, at the energy minimum)

### CSc1cccc(CCCc2ccc[nH]2)c1, C14H17NS

33
C14H17NS
C -0.7665 -2.4899 2.2939
S -0.0938 -3.3516 0.8654
C -0.4742 -2.2544 -0.4586
C -0.3768 -2.7623 -1.7568
C -0.6195 -1.9315 -2.8419
C -0.9551 -0.5947 -2.6489
C -1.0538 -0.0773 -1.3589
C -1.3076 1.3861 -1.1209
C -0.0769 2.2476 -1.4402
C 1.2294 1.7122 -0.8526
C 1.1932 1.5102 0.6279
C 0.6190 2.2419 1.6427
C 0.9003 1.5784 2.8702
C 1.6387 0.4609 2.5690
N 1.8130 0.4359 1.2098
C -0.8199 -0.9177 -0.2702
H -0.2152 -1.5795 2.5165
H -0.6636 -3.1822 3.1260
H -1.8199 -2.2658 2.1425
H -0.1218 -3.8025 -1.9093
H -0.5503 -2.3321 -3.8439
H -1.1359 0.0471 -3.5018
H -1.5864 1.5288 -0.0772
H -2.1446 1.7285 -1.7319
H -0.2554 3.2629 -1.0803
H 0.0465 2.3166 -2.5228
H 1.4634 0.7554 -1.3265
H 2.0391 2.3961 -1.1182
H 0.0603 3.1542 1.5184
H 0.6042 1.8894 3.8569
H 2.0583 -0.3031 3.1984
H 2.2515 -0.3082 0.6982
H -0.8799 -0.4995 0.7252

Rotational constants (GHz): 0.592, 0.448, 0.290

### O=S(=O)(NCO)c1cccc(C2CC2)c1, C10H13NO3S

28
C10H13NO3S
O -0.6287 0.3767 3.7623
S 0.1704 -0.1861 2.7239
O 0.3655 -1.6049 2.6236
N 1.6345 0.5491 2.8313
C 2.7739 -0.1663 2.2807
O 3.1907 -1.2619 3.0447
C -0.4360 0.3589 1.1654
C -1.0094 1.6218 1.0710
C -1.4725 2.0427 -0.1681
C -1.3592 1.2167 -1.2815
C -0.7887 -0.0544 -1.1852
C -0.6707 -0.9615 -2.3510
C -0.4307 -0.4078 -3.7338
C -1.7591 -1.0063 -3.3953
C -0.3276 -0.4782 0.0620
H 1.7650 0.9205 3.7632
H 2.5055 -0.4589 1.2637
H 3.6102 0.5247 2.2396
H 2.4560 -1.8856 3.0588
H -1.0981 2.2444 1.9489
H -1.9278 3.0176 -0.2679
H -1.7294 1.5700 -2.2351
H -0.1906 -1.9042 -2.1297
H -0.3655 0.6663 -3.8247
H 0.2287 -0.9617 -4.3837
H -2.0086 -1.9686 -3.8142
H -2.5956 -0.3381 -3.2531
H 0.0980 -1.4647 0.1841

Rotational constants (GHz): 1.007, 0.310, 0.271

### O=S(=O)(NC1(OC(F)(F)F)CC1)c1ccccn1, C9H9F3N2O3S

27
C9H9F3N2O3S
O 0.5972 -0.6994 3.0910
S 0.0673 -0.9680 1.7991
O -0.6625 -2.1585 1.5135
N 1.3542 -0.9073 0.7799
C 1.2050 -1.1798 -0.6022
O 0.4986 -0.1889 -1.3480
C 1.2120 0.8557 -1.8023
F 2.1481 1.2654 -0.9419
F 0.3812 1.8584 -2.0310
F 1.8400 0.5807 -2.9501
C 2.2851 -1.9513 -1.2918
C 0.9319 -2.5728 -1.0336
C -0.9659 0.4031 1.3307
C -2.3164 0.2044 1.0956
C -3.0684 1.3222 0.7504
C -2.4334 2.5513 0.6523
C -1.0662 2.6250 0.9058
N -0.3309 1.5673 1.2455
H 1.9689 -0.1384 1.0141
H 2.5220 -1.6707 -2.3048
H 3.1131 -2.2645 -0.6762
H 0.8371 -3.3101 -0.2546
H 0.2703 -2.6783 -1.8784
H -2.7427 -0.7835 1.1751
H -4.1272 1.2301 0.5560
H -2.9792 3.4417 0.3777
H -0.5392 3.5663 0.8284

Rotational constants (GHz): 0.516, 0.401, 0.278

### FC(F)COc1cccc(Cl)c1, C8H7ClF2O

19
C8H7ClF2O
F 3.6429 1.1583 0.2312
C 3.0135 0.9972 -0.9546
F 3.8771 0.3726 -1.7951
C 1.8011 0.1194 -0.7889
O 0.8646 0.8638 -0.0458
C -0.3219 0.2589 0.2400
C -1.2255 1.0167 0.9854
C -2.4561 0.4786 1.3172
C -2.8088 -0.8100 0.9186
C -1.8952 -1.5398 0.1805
Cl -2.2985 -3.1434 -0.3331
C -0.6475 -1.0290 -0.1698
H 2.7799 1.9821 -1.3545
H 2.0975 -0.7933 -0.2669
H 1.4128 -0.1337 -1.7779
H -0.9423 2.0127 1.2911
H -3.1555 1.0655 1.8948
H -3.7664 -1.2364 1.1736
H 0.0282 -1.6403 -0.7459

Rotational constants (GHz): 1.557, 0.351, 0.294

### CC(=O)O[C@H]1N[C@@H]1c1ccc(C)cc1, C11H13NO2

27
C11H13NO2
C -1.0152 -2.6065 4.2226
C -0.7719 -2.1384 2.8209
O 0.0976 -2.5179 2.0854
O -1.6872 -1.2023 2.4632
C -1.5573 -0.7257 1.1427
N -2.2595 0.4981 0.8780
C -0.7757 0.5087 0.9287
C -0.0495 0.7758 -0.3364
C -0.7154 0.8314 -1.5571
C -0.0049 1.0462 -2.7335
C 1.3780 1.2133 -2.7222
C 2.1391 1.4734 -3.9915
C 2.0370 1.1574 -1.4935
C 1.3347 0.9427 -0.3156
H -0.9805 -1.7591 4.9038
H -2.0083 -3.0453 4.2921
H -0.2631 -3.3379 4.4941
H -1.6019 -1.5003 0.3905
H -2.6370 0.8649 1.7439
H -0.3236 0.9072 1.8291
H -1.7900 0.7152 -1.5750
H -0.5361 1.0860 -3.6760
H 1.5729 1.1460 -4.8613
H 2.3454 2.5378 -4.1101
H 3.0950 0.9518 -3.9899
H 3.1121 1.2809 -1.4597
H 1.8654 0.8964 0.6268

Rotational constants (GHz): 1.812, 0.307, 0.281

### NCC[C@H](C=O)C(F)F, C5H9F2NO

18
C5H9F2NO
N -1.0239 0.7423 -1.9404
C -0.7850 -0.6136 -1.4466
C -0.6575 -0.6056 0.0702
C 0.4831 0.2785 0.5539
C 1.8476 -0.3116 0.2543
O 2.0160 -1.4441 -0.1284
C 0.3843 0.5349 2.0419
F -0.7450 1.2333 2.3229
F 1.4337 1.2952 2.4602
H -1.9491 1.0539 -1.6740
H -0.9910 0.7628 -2.9499
H 0.1429 -0.9756 -1.8868
H -1.5711 -1.3227 -1.7246
H -0.5041 -1.6270 0.4203
H -1.5904 -0.2421 0.5053
H 0.4338 1.2557 0.0658
H 2.7041 0.3613 0.4139
H 0.3716 -0.3756 2.6419

Rotational constants (GHz): 2.003, 1.145, 0.842